Computed bonds broken and formed (gas phase, 298.15 K, bond dissociation enthalpies in kcal/mol, from a machine-learned potential, ±0.5 kcal/mol):

C=CC(SC#N)P(C)C + ammonia (N) -> C=CC(N)SC#N + CPC: ΔH 10.9 kcal/mol
  broken: C-P in C=CC(SC#N)P(C)C 58.0, N-H in ammonia (N) 107.2
  formed: C-N in C=CC(N)SC#N 74.2, P-H in CPC 80.1